**Weakest bonds of unstable molecules, computed (gas phase, 298.15 K, from a machine-learned potential, ±0.5 kcal/mol)**

| molecule | weakest bond | bond dissociation enthalpy (kcal/mol) |
| --- | --- | --- |
| CC(CCS(C)(=O)=O)O[N+](=O)[O-] | N-O | 41.4 |